Computed acidities (gas phase, 298.15 K, ±0.5 kcal/mol)

CC(=O)COCCc1ccccc1

ion formed: atom; deprotonation enthalpy (kcal/mol)
[CH2-]C(=O)COCCc1ccccc1: C; 360.1
CC(=O)[CH-]OCCc1ccccc1: C; 363.4

CC(=O)COCN(C)C

[CH2-]C(=O)COCN(C)C: C; 362.6
CC(=O)[CH-]OCN(C)C: C; 365.6

CC(=O)COCNC(C)=O

[CH2-]C(=O)COCNC(C)=O: C; 348.4
CC(=O)[CH-]OCNC(C)=O: C; 348.5
CC(=O)COC[N-]C(C)=O: N; 349.6
[CH2-]C(=O)NCOCC(C)=O: C; 364.9

CC(=O)COCO

[CH2-]C(=O)COCO: C; 351.0
CC(=O)[CH-]OCO: C; 351.1
CC(=O)COC[O-]: O; 355.7

CC(=O)COCS

CC(=O)COC[S-]: S; 340.7
CC(=O)[CH-]OCS: C; 359.6
[CH2-]C(=O)COCS: C; 360.3

CC(=O)COCS(C)(=O)=O

CC(=O)[CH-]OCS(C)(=O)=O: C; 349.4
[CH2-]C(=O)COCS(C)(=O)=O: C; 350.0
[CH2-]S(=O)(=O)COCC(C)=O: C; 362.0
CC(=O)CO[CH-]S(C)(=O)=O: C; 365.5

CC(=O)COCS(C)=O

[CH2-]C(=O)COCS(C)=O: C; 353.7
CC(=O)[CH-]OCS(C)=O: C; 355.3
[CH2-]S(=O)COCC(C)=O: C; 363.6
CC(=O)CO[CH-]S(C)=O: C; 372.2

CC(=O)COCc1ccccc1

CC(=O)[CH-]OCc1ccccc1: C; 360.8
[CH2-]C(=O)COCc1ccccc1: C; 361.0

CC(=O)NCOCBr

CC(=O)[N-]COCBr: N; 347.8
[CH2-]C(=O)NCOCBr: C; 365.1

CC(=O)NCOCC#N

CC(=O)[N-]COCC#N: N; 347.5
[CH2-]C(=O)NCOCC#N: C; 363.0
CC(=O)NCO[CH-]C#N: C; 367.9

CC(=O)NCOCC(=O)O

CC(=O)NCOCC(=O)[O-]: O; 329.0
CC(=O)[N-]COCC(=O)O: N; 337.8
CC(=O)NCO[CH-]C(=O)O: C; 360.7
[CH2-]C(=O)NCOCC(=O)O: C; 363.9

CC(=O)NCOCC(C)(C)C

CC(=O)[N-]COCC(C)(C)C: N; 355.9
[CH2-]C(=O)NCOCC(C)(C)C: C; 370.1